# Computed vibrations (isolated molecules, harmonic)

## C#C[C@]1(Br)CC[C@@H](Br)CS[C@H](S)C1, C9H12Br2S2

Frequencies (harmonic, cm-1): 52, 60, 71, 84, 117, 151, 169, 198, 213, 236, 247, 269, 281, 317, 349, 365, 385, 410, 436, 521, 559, 599, 643, 658, 666, 711, 746, 765, 818, 838, 888, 895, 936, 961, 1008, 1036, 1070, 1114, 1144, 1162, 1171, 1194, 1213, 1229, 1254, 1284, 1300, 1311, 1340, 1376, 1394, 1402, 1464, 1472, 1497, 1504, 2170, 2706, 3056, 3065, 3069, 3078, 3087, 3103, 3110, 3114, 3127, 3133, 3460
Zero-point energy: 118.4 kcal/mol
Entropy at 298.15 K (vibrations below 60 cm^-1 counted as 60): 523.4 J/(mol K)
Rotational constants (GHz): 0.425, 0.232, 0.181

## C=CC(=O)CCN, C5H9NO

Frequencies (harmonic, cm-1): 60, 116, 157, 216, 274, 315, 414, 420, 531, 579, 676, 763, 880, 909, 942, 974, 997, 1026, 1068, 1127, 1176, 1231, 1246, 1306, 1356, 1403, 1433, 1448, 1455, 1508, 1658, 1667, 1735, 3010, 3038, 3084, 3089, 3158, 3186, 3250, 3510, 3594
Zero-point energy: 85.8 kcal/mol
Entropy at 298.15 K (vibrations below 60 cm^-1 counted as 60): 364.2 J/(mol K)
Rotational constants (GHz): 5.467, 1.593, 1.355

## N/C=C/C=N/[N+](=O)[O-], C3H5N3O2

Frequencies (harmonic, cm-1): 25, 108, 117, 154, 232, 319, 357, 368, 523, 537, 658, 738, 771, 854, 888, 982, 1043, 1050, 1223, 1272, 1310, 1323, 1342, 1397, 1621, 1633, 1658, 1707, 3126, 3184, 3195, 3627, 3758
Zero-point energy: 58.8 kcal/mol
Entropy at 298.15 K (vibrations below 60 cm^-1 counted as 60): 378.0 J/(mol K)
Rotational constants (GHz): 9.886, 0.774, 0.719

## N/C=C/C=N\[N+](=O)[O-], C3H5N3O2

Frequencies (harmonic, cm-1): 38, 118, 127, 186, 254, 270, 393, 487, 517, 562, 633, 668, 833, 875, 891, 955, 1007, 1054, 1211, 1278, 1329, 1342, 1359, 1395, 1624, 1640, 1667, 1713, 3151, 3179, 3186, 3618, 3746
Zero-point energy: 59.0 kcal/mol
Entropy at 298.15 K (vibrations below 60 cm^-1 counted as 60): 373.9 J/(mol K)
Rotational constants (GHz): 4.852, 1.037, 0.979